Geometry of CCO[C@H]1CSC[C@@H]2CCC[C@@H]2[C@H]1C(F)F, C12H20F2OS (computed, isolated molecules, Å, at the energy minimum)

Rotational constants (GHz): 0.486, 0.445, 0.309

36
CCO[C@H]1CSC[C@@H]2CCC[C@@H]2[C@H]1C(F)F
C 1.2794 -3.7472 -0.0666
C -0.0255 -3.0879 -0.4383
O 0.1991 -1.6900 -0.5062
C -0.9204 -0.9558 -0.9479
C -2.1540 -1.0499 -0.0421
S -1.8994 -0.8811 1.7282
C -1.0672 0.7167 1.8175
C 0.3760 0.7006 1.3101
C 1.2073 1.7928 1.9875
C 0.7667 3.0758 1.2831
C 0.5041 2.6406 -0.1723
C 0.5227 1.0869 -0.1749
C -0.4570 0.4857 -1.1982
C 0.1798 0.5186 -2.5738
F -0.7420 0.2078 -3.5309
F 0.6368 1.7612 -2.8826
H 2.0464 -3.5220 -0.8050
H 1.1539 -4.8274 -0.0116
H 1.6156 -3.3876 0.9038
H -0.7872 -3.3079 0.3145
H -0.3880 -3.4468 -1.4092
H -1.2509 -1.3652 -1.9129
H -2.8808 -0.3121 -0.3865
H -2.6220 -2.0281 -0.1546
H -1.6772 1.4698 1.3128
H -1.0823 0.9567 2.8820
H 0.7876 -0.2897 1.4932
H 1.0693 1.8185 3.0686
H 2.2655 1.6060 1.7916
H -0.1499 3.4522 1.7387
H 1.5082 3.8693 1.3540
H -0.4574 3.0132 -0.5273
H 1.2551 3.0341 -0.8521
H 1.5269 0.7596 -0.4597
H -1.3500 1.1134 -1.2646
H 1.0108 -0.1807 -2.6686